## Vibrations of CC[C@H]1C[C@H]2CNC[C@]2(/C=N/O)[C@@H]1F, C10H17FN2O (computed, gas phase, harmonic)

Harmonic vibrations (cm^-1): 50, 78, 107, 129, 138, 160, 178, 189, 243, 268, 284, 301, 340, 389, 390, 404, 458, 477, 533, 547, 607, 623, 701, 773, 782, 826, 874, 923, 935, 943, 961, 975, 978, 996, 1034, 1039, 1046, 1074, 1088, 1108, 1148, 1155, 1166, 1173, 1199, 1206, 1227, 1262, 1273, 1285, 1294, 1314, 1318, 1337, 1341, 1362, 1367, 1393, 1400, 1420, 1426, 1438, 1445, 1496, 1506, 1508, 1512, 1532, 1538, 1695, 3009, 3027, 3033, 3035, 3036, 3039, 3048, 3082, 3086, 3092, 3108, 3110, 3115, 3124, 3125, 3584, 3843
Zero-point energy: 168.9 kcal/mol
Entropy at 298.15 K (vibrations below 60 cm^-1 counted as 60): 481.4 J/(mol K)
Rotational constants (GHz): 0.868, 0.595, 0.467